**Conformers, calculated (isolated molecules, atoms numbered as in the SMILES, hydrogens last, from a machine-learned potential, ±0.4 kJ/mol)**

CC(=O)N[C@H]1CCCO[C@@H]1CCc1nc(C(F)(F)F)n[nH]1

conformer,shape,ΔE (kJ/mol)
1,C1-C2-N4-C5 -178°; C2-N4-C5-C6 142°; O9-C10-C11-C12 -54°; C10-C11-C12-C13 -162°; C11-C12-C13-N14 -96°; N4 on C5 equatorial; C11 on C10 equatorial; hydrogen bond N21-H···O3 1.95 Å,0.00
2,C1-C2-N4-C5 173°; C2-N4-C5-C6 -81°; O9-C10-C11-C12 63°; C10-C11-C12-C13 68°; C11-C12-C13-N14 -175°; N4 on C5 equatorial; C11 on C10 equatorial; hydrogen bond N21-H···O3 1.85 Å,10.59
3,C1-C2-N4-C5 -177°; C2-N4-C5-C6 -62°; O9-C10-C11-C12 -49°; C10-C11-C12-C13 -68°; C11-C12-C13-N14 -48°; N4 on C5 equatorial; C11 on C10 equatorial,16.69
4,C1-C2-N4-C5 -176°; C2-N4-C5-C6 139°; O9-C10-C11-C12 -68°; C10-C11-C12-C13 49°; C11-C12-C13-N14 -105°; N4 on C5 equatorial; C11 on C10 equatorial,21.80
5,C1-C2-N4-C5 -180°; C2-N4-C5-C6 144°; O9-C10-C11-C12 -62°; C10-C11-C12-C13 -161°; C11-C12-C13-N14 -101°; hydrogen bond N21-H···O3 1.95 Å,29.44

CO[C@H](CO)c1ncnnc1N[C@H]1C[C@@H](N)CCN1

conformer,shape,ΔE (kJ/mol)
1,C1-O2-C3-C4 -172°; O2-C3-C4-O5 55°; C3-C4-O5-H26 -48°; O2-C3-C6-N7 -138°; N10-C11-N12-C13 1°; hydrogen bond O5-H···O2 2.21 Å; hydrogen bond N12-H···O2 2.20 Å; hydrogen bond N12-H···N16 2.19 Å,0.00
2,C1-O2-C3-C4 -169°; O2-C3-C4-O5 166°; C3-C4-O5-H26 45°; O2-C3-C6-N7 -150°; N10-C11-N12-C13 -19°; N12 on C13 equatorial; N16 on C15 equatorial; hydrogen bond N12-H···O2 2.00 Å,5.20
3,C1-O2-C3-C4 51°; O2-C3-C4-O5 58°; C3-C4-O5-H26 -42°; O2-C3-C6-N7 23°; N10-C11-N12-C13 -10°; N12 on C13 equatorial; N16 on C15 equatorial,12.90
4,C1-O2-C3-C4 -162°; O2-C3-C4-O5 62°; C3-C4-O5-H26 -54°; O2-C3-C6-N7 -106°; N10-C11-N12-C13 123°; N12 on C13 equatorial; N16 on C15 equatorial,15.98
5,C1-O2-C3-C4 -166°; O2-C3-C4-O5 68°; C3-C4-O5-H26 -171°; O2-C3-C6-N7 -142°; N10-C11-N12-C13 12°; hydrogen bond N12-H···O2 2.00 Å,17.78

CO[C@H](CO)c1ncnnc1N[C@@H]1C[C@H](N)CCN1

conformer,shape,ΔE (kJ/mol)
1,C1-O2-C3-C4 -59°; O2-C3-C4-O5 -45°; C3-C4-O5-H26 -41°; O2-C3-C6-N7 -136°; N10-C11-N12-C13 10°; N12 on C13 equatorial; N16 on C15 equatorial; hydrogen bond N12-H···O2 2.04 Å,0.00
2,C1-O2-C3-C4 -81°; O2-C3-C4-O5 172°; C3-C4-O5-H26 71°; O2-C3-C6-N7 130°; N10-C11-N12-C13 -6°; N12 on C13 equatorial; N16 on C15 equatorial; hydrogen bond O5-H···N7 2.15 Å; hydrogen bond N12-H···O2 2.03 Å; hydrogen bond N19-H···N10 2.27 Å,0.28
3,C1-O2-C3-C4 -54°; O2-C3-C4-O5 -55°; C3-C4-O5-H26 -66°; O2-C3-C6-N7 123°; N10-C11-N12-C13 -3°; N12 on C13 equatorial; N16 on C15 equatorial; hydrogen bond O5-H···N7 2.19 Å; hydrogen bond N12-H···O2 2.07 Å,5.01
4,C1-O2-C3-C4 -97°; O2-C3-C4-O5 65°; C3-C4-O5-H26 -175°; O2-C3-C6-N7 -140°; N10-C11-N12-C13 10°; N12 on C13 equatorial; N16 on C15 equatorial; hydrogen bond N12-H···O2 1.99 Å,9.28
5,C1-O2-C3-C4 -85°; O2-C3-C4-O5 68°; C3-C4-O5-H26 77°; O2-C3-C6-N7 -142°; N10-C11-N12-C13 14°; N12 on C13 axial; N16 on C15 axial; hydrogen bond N12-H···O2 1.97 Å,14.70

CO[C@H](CO)c1ncnnc1N[C@@H]1C[C@@H](N)CCN1

conformer,shape,ΔE (kJ/mol)
1,C1-O2-C3-C4 -86°; O2-C3-C4-O5 166°; C3-C4-O5-H26 39°; O2-C3-C6-N7 -156°; N10-C11-N12-C13 11°; N12 on C13 axial; N16 on C15 equatorial; hydrogen bond O5-H···N7 2.23 Å; hydrogen bond N12-H···O2 1.93 Å,0.00
2,C1-O2-C3-C4 -83°; O2-C3-C4-O5 165°; C3-C4-O5-H26 40°; O2-C3-C6-N7 -158°; N10-C11-N12-C13 21°; N12 on C13 axial; N16 on C15 equatorial; hydrogen bond O5-H···N7 2.20 Å; hydrogen bond N12-H···O2 1.90 Å,4.64
3,C1-O2-C3-C4 -61°; O2-C3-C4-O5 -57°; C3-C4-O5-H26 -170°; O2-C3-C6-N7 -150°; N10-C11-N12-C13 10°; N12 on C13 equatorial; N16 on C15 axial; hydrogen bond N12-H···O2 1.97 Å,6.99
4,C1-O2-C3-C4 -170°; O2-C3-C4-O5 174°; C3-C4-O5-H26 168°; O2-C3-C6-N7 -135°; N10-C11-N12-C13 5°; N12 on C13 equatorial; N16 on C15 axial; hydrogen bond N12-H···O2 2.03 Å; hydrogen bond N19-H···N10 2.26 Å,8.41